Computed geometry and vibrations (isolated molecules, Å, at the energy minimum):

CN(c1ccccc1)[C@@H]1CC[C@H]2CCC[C@@H]3OCCC[C@@H]3[C@H]2C1, C21H31NO

54
C21H31NO
H 3.030 3.679 0.459
H -0.660 2.738 1.907
C 0.504 1.455 0.639
C 2.617 2.710 0.730
H 0.747 -1.692 -1.417
H -2.811 -1.702 2.229
N 1.328 2.541 0.090
H -0.221 -2.508 3.616
H -2.257 -4.192 1.356
H -1.299 -1.283 4.250
C 0.035 2.902 -3.363
H -0.612 -3.734 1.728
H 3.345 3.116 -3.995
H 0.710 -0.452 3.118
H -2.629 -3.036 3.340
H 1.166 3.175 -5.177
H -1.868 0.587 1.902
C 0.308 -1.029 1.125
C 1.247 0.117 0.706
C -1.216 -3.308 -2.100
C -1.161 -1.806 -2.376
O -0.908 -3.589 -0.742
H -2.151 -1.356 -2.278
H -1.305 0.905 3.526
C -1.517 -2.650 0.134
C -2.089 -2.432 2.610
C -0.212 -1.170 -1.371
C -0.200 -0.653 2.539
H 1.723 -0.081 -0.254
H 0.912 -1.940 1.203
C 2.422 3.010 -3.441
H -0.465 -3.836 -2.685
H -0.927 2.945 -3.856
H -0.829 -1.626 -3.398
H 3.447 2.801 -1.581
C 0.082 2.736 -1.989
C 1.310 2.684 -1.307
C -1.598 -3.332 1.481
H 2.482 2.692 1.808
C 2.481 2.832 -2.061
C -0.938 -1.736 3.322
H 2.048 0.187 1.447
H -0.026 -0.129 -1.635
H 3.347 1.936 0.464
H -2.547 -2.480 -0.210
C 1.206 3.039 -4.106
H 0.710 1.990 2.717
C -0.781 -1.285 0.057
C -0.967 0.672 2.514
H -0.842 2.681 -1.432
H -0.330 1.334 -0.048
H -1.553 -0.516 0.158
H -2.200 -3.722 -2.347
C -0.091 1.811 1.995

Vibrational wavenumbers, cm⁻¹: 20, 31, 50, 74, 87, 119, 139, 170, 189, 198, 218, 229, 251, 277, 301, 309, 316, 321, 346, 374, 408, 414, 425, 433, 447, 467, 474, 497, 520, 536, 567, 608, 622, 625, 633, 656, 708, 763, 771, 785, 804, 835, 837, 843, 862, 872, 898, 905, 926, 930, 942, 963, 974, 978, 982, 992, 993, 1009, 1013, 1030, 1044, 1052, 1057, 1078, 1085, 1106, 1107, 1112, 1117, 1125, 1132, 1137, 1150, 1154, 1173, 1182, 1195, 1208, 1219, 1225, 1229, 1239, 1240, 1260, 1273, 1282, 1295, 1302, 1306, 1317, 1336, 1336, 1339, 1344, 1357, 1364, 1365, 1375, 1377, 1381, 1383, 1387, 1393, 1396, 1404, 1416, 1418, 1420, 1436, 1461, 1486, 1490, 1491, 1494, 1500, 1502, 1503, 1504, 1507, 1514, 1520, 1529, 1537, 1624, 1650, 2957, 2980, 2981, 2997, 3009, 3016, 3020, 3022, 3026, 3032, 3035, 3037, 3040, 3042, 3056, 3069, 3073, 3080, 3082, 3089, 3089, 3090, 3100, 3102, 3109, 3137, 3176, 3183, 3194, 3207, 3217
Zero-point energy: 307.6 kcal/mol
Entropy at 298.15 K (vibrations below 60 cm^-1 counted as 60): 595.5 J/(mol K)
Rotational constants (GHz): 0.404, 0.185, 0.140

C=CN(C)CCc1ccccc1, C11H15N

27
C11H15N
C -0.057 -1.452 -2.653
H -0.239 -3.823 -1.404
H -0.418 -0.496 -3.013
H -0.351 4.459 0.941
C -0.446 3.236 2.702
C 0.561 -0.032 0.089
H 0.158 -0.098 2.773
H 1.115 -0.801 0.632
H -1.364 -0.978 0.333
C 0.708 -2.217 -3.447
H 1.106 -2.945 -0.662
C -0.724 -0.643 -0.486
C 0.015 -2.966 -0.782
H -0.444 -3.099 0.196
C -0.301 1.951 3.213
H 1.104 -3.171 -3.134
H 0.260 2.590 -0.550
N -0.504 -1.761 -1.383
H -1.274 0.127 -1.030
C 0.041 0.900 2.369
C 0.248 1.114 1.007
H -0.453 1.767 4.267
H -0.710 4.054 3.357
C 0.098 2.407 0.506
H 1.191 0.302 -0.737
C -0.245 3.462 1.345
H 0.923 -1.885 -4.449

Vibrational wavenumbers, cm⁻¹: 28, 38, 68, 95, 130, 228, 246, 273, 314, 340, 381, 410, 433, 506, 556, 617, 629, 708, 712, 760, 780, 808, 814, 857, 859, 925, 987, 993, 1004, 1018, 1019, 1036, 1042, 1050, 1100, 1113, 1150, 1171, 1183, 1198, 1234, 1290, 1302, 1312, 1335, 1337, 1363, 1394, 1412, 1444, 1473, 1488, 1489, 1492, 1505, 1528, 1533, 1632, 1654, 1680, 2982, 3034, 3044, 3077, 3078, 3100, 3126, 3160, 3166, 3167, 3176, 3186, 3195, 3208, 3266
Zero-point energy: 147.9 kcal/mol
Entropy at 298.15 K (vibrations below 60 cm^-1 counted as 60): 450.7 J/(mol K)
Rotational constants (GHz): 2.658, 0.399, 0.362